Calculated bond strengths of O=C(O)COCF (isolated molecules, 298.15 K, ±1.8 kJ/mol):

bond	radicals formed	bond dissociation enthalpy (kJ/mol)
C-O	O=[C]COCF + [OH] (hydroxyl radical)	455.7
C-C	O=[C]O + [CH2]OCF	370.8
C-O	[CH2]C(=O)O + [O]CF	324.2
C-O	[O]CC(=O)O + [CH2]F	397.2
C-F	[CH2]OCC(=O)O + [F] (fluorine atom)	489.1
O-H	[O]C(=O)COCF + [H] (hydrogen atom)	465.9
C-H	O=C(O)[CH]OCF + [H] (hydrogen atom)	380.1
C-H	O=C(O)CO[CH]F + [H] (hydrogen atom)	420.6